## Conformers of CC(C)c1nc(F)c(N[C@@H](F)[C@@H]2CCN2C)c(CO)n1 (computed, isolated molecules, atoms numbered as in the SMILES, hydrogens last, machine-learned potential, ±0.004 eV)

conformer,shape,relative energy (eV)
1,C1-C2-C4-N5 135°; C6-C8-N9-C10 -121°; C8-N9-C10-F11 55°; N9-C10-C12-C13 62°; C8-C17-C18-O19 160°; hydrogen bond N9-H···N15 2.22 Å; hydrogen bond O19-H···N20 2.02 Å,0.000
2,C1-C2-C4-N5 77°; C6-C8-N9-C10 -141°; C8-N9-C10-F11 52°; N9-C10-C12-C13 63°; C8-C17-C18-O19 171°; hydrogen bond N9-H···N15 2.18 Å; hydrogen bond O19-H···N20 1.95 Å,0.004
3,C1-C2-C4-N5 117°; C6-C8-N9-C10 126°; C8-N9-C10-F11 113°; N9-C10-C12-C13 67°; C8-C17-C18-O19 -164°; hydrogen bond N9-H···N15 2.18 Å; hydrogen bond O19-H···N20 2.01 Å,0.039
4,C1-C2-C4-N5 130°; C6-C8-N9-C10 -120°; C8-N9-C10-F11 82°; N9-C10-C12-C13 166°; C8-C17-C18-O19 46°; hydrogen bond O19-H···N15 1.94 Å,0.078
5,C1-C2-C4-N5 127°; C6-C8-N9-C10 123°; C8-N9-C10-F11 110°; N9-C10-C12-C13 69°; C8-C17-C18-O19 -55°; hydrogen bond N9-H···N15 2.19 Å,0.107